Bonds broken and formed, computed (isolated molecules, 298.15 K, bond dissociation enthalpies in kcal/mol, ±0.5 kcal/mol):

OCCCCCS + O → OCCO + CCCS: ΔH 10.4 kcal/mol
  broken: C-C in OCCCCCS 88.9, O-H in O 118.6
  formed: C-O in OCCO 95.7, C-H in CCCS 101.4